# Computed conformers (gas phase, atoms numbered as in the SMILES, hydrogens last, machine-learned potential, ±0.1 kcal/mol)

## C=C(C)CSSCOC

conformer: shape | relative energy (kcal/mol)
- 1: C1-C2-C4-S5 -118°; C2-C4-S5-S6 60°; C4-S5-S6-C7 83°; S5-S6-C7-O8 -76°; S6-C7-O8-C9 -72° | 0.00
- 2: C1-C2-C4-S5 -119°; C2-C4-S5-S6 66°; C4-S5-S6-C7 -100°; S5-S6-C7-O8 78°; S6-C7-O8-C9 72° | 0.30
- 3: C1-C2-C4-S5 -115°; C2-C4-S5-S6 66°; C4-S5-S6-C7 -89°; S5-S6-C7-O8 -59°; S6-C7-O8-C9 -67° | 0.42
- 4: C1-C2-C4-S5 -103°; C2-C4-S5-S6 -163°; C4-S5-S6-C7 -84°; S5-S6-C7-O8 69°; S6-C7-O8-C9 70° | 1.14
- 5: C1-C2-C4-S5 -105°; C2-C4-S5-S6 -170°; C4-S5-S6-C7 85°; S5-S6-C7-O8 -71°; S6-C7-O8-C9 -70° | 1.29

## C=CCNC(=S)NCC

- 1: C1-C2-C3-N4 -3°; C2-C3-N4-C5 -82°; C3-N4-C5-S6 -168°; N4-C5-N7-C8 174°; C5-N7-C8-C9 -83° | 0.00
- 2: C1-C2-C3-N4 131°; C2-C3-N4-C5 -78°; C3-N4-C5-S6 -164°; N4-C5-N7-C8 174°; C5-N7-C8-C9 -82° | 0.37
- 3: C1-C2-C3-N4 -121°; C2-C3-N4-C5 -86°; C3-N4-C5-S6 -7°; N4-C5-N7-C8 3°; C5-N7-C8-C9 176° | 1.08
- 4: C1-C2-C3-N4 -120°; C2-C3-N4-C5 -85°; C3-N4-C5-S6 -9°; N4-C5-N7-C8 173°; C5-N7-C8-C9 -82° | 1.18
- 5: C1-C2-C3-N4 -120°; C2-C3-N4-C5 -87°; C3-N4-C5-S6 -7°; N4-C5-N7-C8 -6°; C5-N7-C8-C9 -79° | 1.61